## Calculated heats of reaction (gas phase, 298.15 K, ±3 kJ/mol)

reaction: type; ΔH (kJ/mol); ΔG (kJ/mol); log10 K
C=Cc1cccc(CCC2CC2)c1 + Br = CC(Br)c1cccc(CCC2CC2)c1: addition of hydrogen bromide to the C=C bond; -71; -24; 4.1
C=Cc1cccc(CCC2CC2)c1 + ClCl = C=Cc1cccc(CCC2(Cl)CC2)c1 + Cl: chlorination of a saturated carbon; -132; -127; 22.2
C=Cc1cccc(CCC2CC2)c1 + Cl = CC(Cl)c1cccc(CCC2CC2)c1: addition of hydrogen chloride to the C=C bond; -61; -14; 2.5
C=Cc1cccc(CCC2CC2)c1 + ClCl = C=Cc1cc(Cl)cc(CCC2CC2)c1 + Cl: chlorination of the aromatic ring; -124; -122; 21.3
C=Cc1cccc(CCC2CC2)c1 + O[N+](=O)[O-] = C=Cc1cc(CCC2CC2)ccc1[N+](=O)[O-] + O: nitration of the aromatic ring with nitric acid; -114; -107; 18.7
C=Cc1cccc(CCC2CC2)c1 + BrBr = BrCC(Br)c1cccc(CCC2CC2)c1: addition of bromine to the C=C bond; -114; -63; 11.0
C=Cc1cccc(CCC2CC2)c1 + O = CC(O)c1cccc(CCC2CC2)c1: addition of water to the C=C bond; -41; 7; -1.2
C=Cc1cccc(CCC2CC2)c1 + [H][H] = C=Cc1cccc(CCC(C)C)c1: opening of the three-membered ring with hydrogen; -156; -122; 21.5
N#Cc1cccc(OC(F)(F)F)c1 + ClCl = N#Cc1cc(Cl)cc(OC(F)(F)F)c1 + Cl: chlorination of the aromatic ring; -114; -112; 19.7
N#Cc1cccc(OC(F)(F)F)c1 + C = C#N + Cc1cccc(OC(F)(F)F)c1: exchange of groups with methane; 30; 25; -4.4
N#Cc1cccc(OC(F)(F)F)c1 + ClCl = N#Cc1ccc(Cl)c(OC(F)(F)F)c1 + Cl: chlorination of the aromatic ring; -110; -109; 19.1
N#Cc1cccc(OC(F)(F)F)c1 + O = NC(=O)c1cccc(OC(F)(F)F)c1: addition of water to the C≡N bond; -77; -30; 5.3
N#Cc1cccc(OC(F)(F)F)c1 + O[N+](=O)[O-] = N#Cc1cc(OC(F)(F)F)ccc1[N+](=O)[O-] + O: nitration of the aromatic ring with nitric acid; -94; -88; 15.5
N#Cc1cccc(OC(F)(F)F)c1 + O[N+](=O)[O-] = N#Cc1ccc([N+](=O)[O-])c(OC(F)(F)F)c1 + O: nitration of the aromatic ring with nitric acid; -87; -82; 14.3
OB(O)C1C=CNC=C1 + [H][H] = OB(O)C1C=CNCC1: hydrogenation of the C=C bond; -97; -59; 10.3
OB(O)C1C=CNC=C1 + Cl = OB(O)C1C=CNC(Cl)C1: addition of hydrogen chloride to the C=C bond; -61; -14; 2.4
OB(O)C1C=CNC=C1 + Cl = OB(O)C1C=CNCC1Cl: addition of hydrogen chloride to the C=C bond; -44; 3; -0.5
OB(O)C1C=CNC=C1 + O = OB(O)C1C=CNC(O)C1: addition of water to the C=C bond; -39; 10; -1.7
OB(O)C1C=CNC=C1 + O = OB(O)C1C=CNCC1O: addition of water to the C=C bond; -40; 13; -2.3
OB(O)C1C=CNC=C1 + Br = OB(O)C1C=CNC(Br)C1: addition of hydrogen bromide to the C=C bond; -70; -23; 4.0
OB(O)C1C=CNC=C1 + ClCl = OB(O)C1(Cl)C=CNC=C1 + Cl: chlorination of a saturated carbon; -149; -147; 25.8
OB(O)C1C=CNC=C1 + BrBr = OB(O)C1C=CNC(Br)C1Br: addition of bromine to the C=C bond; -119; -70; 12.3